**Effects of one substituent, computed (gas phase, 298.15 K, ±0.5 kcal/mol)**

**Hydrogenation of the C#C bond to C=C with [H][H]**

substituent	molecule	product	reaction enthalpy (kcal/mol)
cyano	N#CCC#CCF	N#CCC=CCF	-46.3
chloro	FCC#CCCl	FCC=CCCl	-44.9
bromo	FCC#CCBr	FCC=CCBr	-44.7
acetoxy	CC(=O)OCC#CCF	CC(=O)OCC=CCF	-44.2
methylsulfonyl	CS(=O)(=O)CC#CCF	CS(=O)(=O)CC=CCF	-44.1
mercapto	FCC#CCS	FCC=CCS	-44.0
carboxy	O=C(O)CC#CCF	O=C(O)CC=CCF	-43.8
trifluoromethyl	FCC#CCC(F)(F)F	FCC=CCC(F)(F)F	-43.7
acetamido	CC(=O)NCC#CCF	CC(=O)NCC=CCF	-43.6
methylthio	CSCC#CCF	CSCC=CCF	-43.6
methoxy	COCC#CCF	COCC=CCF	-43.5
hydroxy	OCC#CCF	OCC=CCF	-43.4
phenyl	FCC#CCc1ccccc1	FCC=CCc1ccccc1	-42.8
vinyl	C=CCC#CCF	C=CCC=CCF	-41.8
cyclopropyl	FCC#CCC1CC1	FCC=CCC1CC1	-41.7
benzyl	FCC#CCCc1ccccc1	FCC=CCCc1ccccc1	-41.4
hydroxymethyl	OCCC#CCF	OCCC=CCF	-41.4
methyl	CCC#CCF	CCC=CCF	-41.4
carbamoyl	NC(=O)CC#CCF	NC(=O)CC=CCF	-41.3
isopropyl	CC(C)CC#CCF	CC(C)CC=CCF	-41.1

**Loss of hydrogen from the alcohol**

substituent	molecule	product	reaction enthalpy (kcal/mol)
ethyl	CCC(O)CC(=O)CSC	CCC(=O)CC(=O)CSC + [H][H]	16.5
4-nitrophenyl	CSCC(=O)CC(O)c1ccc([N+](=O)[O-])cc1	CSCC(=O)CC(=O)c1ccc([N+](=O)[O-])cc1 + [H][H]	17.3
silyl	CSCC(=O)CC(O)[SiH3]	CSCC(=O)CC(=O)[SiH3] + [H][H]	20.0
H	CSCC(=O)CCO	CSCC(=O)CC=O + [H][H]	20.6
cyano	CSCC(=O)CC(O)C#N	CSCC(=O)CC(=O)C#N + [H][H]	22.0
nitro	CSCC(=O)CC(O)[N+](=O)[O-]	CSCC(=O)CC(=O)[N+](=O)[O-] + [H][H]	24.0

**Proton affinity**

substituent	molecule	product	proton affinity (kcal/mol)
nitro	CN(CO)C(=O)C[N+](=O)[O-]	CN(CO)C(=[OH+])C[N+](=O)[O-]	206.5
fluoro	CN(CO)C(=O)CF	CN(CO)C(=[OH+])CF	209.6
methylsulfonyl	CN(CO)C(=O)CS(C)(=O)=O	CN(CO)C(=[OH+])CS(C)(=O)=O	209.7
hydroxy	CN(CO)C(=O)CO	CN(CO)C(=[OH+])CO	213.4
H	CC(=O)N(C)CO	CC(=[OH+])N(C)CO	213.9
ethynyl	C#CCC(=O)N(C)CO	C#CCC(=[OH+])N(C)CO	214.8
ethyl	CCCC(=O)N(C)CO	CCCC(=[OH+])N(C)CO	215.8
formyl	CN(CO)C(=O)CC=O	CN(CO)C(=[OH+])CC=O	216.9
carboxy	CN(CO)C(=O)CC(=O)O	CN(CO)C(=[OH+])CC(=O)O	217.1
vinyl	C=CCC(=O)N(C)CO	C=CCC(=[OH+])N(C)CO	217.5
methoxy	COCC(=O)N(C)CO	COCC(=[OH+])N(C)CO	218.2
2-thienyl	CN(CO)C(=O)Cc1cccs1	CN(CO)C(=[OH+])Cc1cccs1	218.3
cyclopropyl	CN(CO)C(=O)CC1CC1	CN(CO)C(=[OH+])CC1CC1	219.0
acetyl	CC(=O)CC(=O)N(C)CO	CC(=O)CC(=[OH+])N(C)CO	219.2
phenyl	CN(CO)C(=O)Cc1ccccc1	CN(CO)C(=[OH+])Cc1ccccc1	219.3
benzyl	CN(CO)C(=O)CCc1ccccc1	CN(CO)C(=[OH+])CCc1ccccc1	220.1
methoxycarbonyl	COC(=O)CC(=O)N(C)CO	COC(=O)CC(=[OH+])N(C)CO	220.1
hydroxymethyl	CN(CO)C(=O)CCO	CN(CO)C(=[OH+])CCO	220.4
acetamido	CC(=O)NCC(=O)N(C)CO	CC(=O)NCC(=[OH+])N(C)CO	222.3
aminomethyl	CN(CO)C(=O)CCN	CN(CO)C(=[OH+])CCN	229.8